# Reaction thermochemistry, calculated (gas phase, 298.15 K, from a machine-learned potential, ±3 kJ/mol)

reaction	heat of reaction (kJ/mol)	Gibbs energy of reaction (kJ/mol)	log10 K
CC#CCNC(C)=O + chlorine (ClCl) -> CC#CC(Cl)NC(C)=O + hydrogen chloride (Cl)	-119.2	-115.9	20.3
CC(=O)CC(=O)NCN + water (O) -> CC(=O)CC(=O)O + NCN	37.6	32.7	-5.7
CC(=O)CCNC(C)=O + hydroxylamine (NO) -> CC(=O)NCCC(C)=NO + water (O)	-38.6	-29.4	5.1